## Conformers, calculated (gas phase, atoms numbered as in the SMILES, hydrogens last, machine-learned potential, ±0.1 kcal/mol)

### ClCOc1cccc(Cl)c1

conformer: shape | ΔE (kcal/mol)
1: Cl1-C2-O3-C4 79°; C2-O3-C4-C5 -10° | 0.00
2: Cl1-C2-O3-C4 180°; C2-O3-C4-C5 180° | 2.96
3: Cl1-C2-O3-C4 -180°; C2-O3-C4-C5 -1° | 3.11

16
ClCOc1cccc(Cl)c1 conformer 1, 0.00 kcal/mol
Cl 3.3459 -0.5227 -0.8523
C 2.3964 -1.0881 0.5634
O 1.5439 -0.1215 1.0593
C 0.3549 0.0929 0.4081
C 0.0235 -0.4558 -0.8247
C -1.2254 -0.1677 -1.3718
C -2.1302 0.6529 -0.7162
C -1.7640 1.1915 0.5127
Cl -2.8750 2.2161 1.3551
C -0.5334 0.9243 1.0850
H 3.1156 -1.3046 1.3423
H 1.8656 -1.9821 0.2454
H 0.7206 -1.0688 -1.3737
H -1.4869 -0.5864 -2.3327
H -3.0957 0.8792 -1.1413
H -0.2557 1.3410 2.0411

16
ClCOc1cccc(Cl)c1 conformer 2, 2.96 kcal/mol
Cl 0.8338 -3.9109 1.4213
C 0.0599 -2.5543 0.6110
O 0.8277 -1.4144 0.8797
C 0.3917 -0.2464 0.3241
C 1.1690 0.8776 0.6032
C 0.8052 2.1051 0.0798
C -0.3262 2.2372 -0.7243
C -1.0805 1.1081 -0.9841
Cl -2.4931 1.2329 -1.9767
C -0.7435 -0.1429 -0.4718
H 0.0359 -2.7737 -0.4550
H -0.9470 -2.4573 1.0132
H 2.0433 0.7630 1.2262
H 1.4070 2.9755 0.2969
H -0.6153 3.1908 -1.1378
H -1.3680 -0.9903 -0.7057

16
ClCOc1cccc(Cl)c1 conformer 3, 3.11 kcal/mol
Cl 1.9646 3.3313 -1.7639
C 1.6122 1.6828 -1.2600
O 0.3975 1.7092 -0.5636
C -0.0446 0.5123 -0.0779
C 0.6147 -0.6997 -0.2530
C 0.0596 -1.8557 0.2947
C -1.1281 -1.8177 1.0055
C -1.7647 -0.5898 1.1632
Cl -3.2491 -0.5154 2.0481
C -1.2426 0.5746 0.6333
H 2.4273 1.3487 -0.6203
H 1.5423 1.0695 -2.1566
H 1.5413 -0.7646 -0.8014
H 0.5692 -2.7989 0.1603
H -1.5591 -2.7102 1.4317
H -1.7405 1.5234 0.7600

### FC(F)(F)COc1cccc(Br)c1

1: F1-C2-C5-O6 60°; C2-C5-O6-C7 -180°; C5-O6-C7-C8 -180° | 0.00
2: F1-C2-C5-O6 180°; C2-C5-O6-C7 -180°; C5-O6-C7-C8 -1° | 0.20
3: F1-C2-C5-O6 -59°; C2-C5-O6-C7 -96°; C5-O6-C7-C8 -170° | 1.05
4: F1-C2-C5-O6 -59°; C2-C5-O6-C7 -96°; C5-O6-C7-C8 11° | 1.12
5: F1-C2-C5-O6 177°; C2-C5-O6-C7 89°; C5-O6-C7-C8 50° | 2.00

19
FC(F)(F)COc1cccc(Br)c1 conformer 1, 0.00 kcal/mol
F 3.7248 -0.7771 -0.1853
C 2.8170 -1.6215 -0.6686
F 2.8629 -1.5555 -1.9971
F 3.1721 -2.8594 -0.3059
C 1.4344 -1.3325 -0.1351
O 1.1026 -0.0289 -0.5291
C -0.1164 0.4419 -0.1389
C -0.4214 1.7396 -0.5485
C -1.6357 2.2987 -0.1925
C -2.5606 1.5851 0.5700
C -2.2322 0.3004 0.9613
Br -3.4551 -0.6971 1.9988
C -1.0197 -0.2940 0.6197
H 1.4653 -1.4353 0.9516
H 0.7499 -2.0721 -0.5554
H 0.3027 2.2837 -1.1361
H -1.8713 3.3047 -0.5081
H -3.5081 2.0183 0.8499
H -0.8110 -1.2990 0.9493

19
FC(F)(F)COc1cccc(Br)c1 conformer 2, 0.20 kcal/mol
F 0.0214 -1.1618 -4.1478
C -0.2041 -0.1368 -3.3175
F 0.6155 0.8541 -3.6592
F -1.4531 0.2793 -3.5112
C 0.0256 -0.5981 -1.8981
O -0.2147 0.5003 -1.0618
C -0.0602 0.2976 0.2784
C 0.3024 -0.9171 0.8486
C 0.4259 -1.0029 2.2348
C 0.1954 0.0951 3.0479
C -0.1650 1.2972 2.4457
Br -0.4858 2.8092 3.5288
C -0.2978 1.4174 1.0755
H 1.0560 -0.9510 -1.8224
H -0.6617 -1.4226 -1.6983
H 0.4872 -1.7905 0.2433
H 0.7041 -1.9469 2.6809
H 0.2890 0.0273 4.1206
H -0.5802 2.3501 0.6115

19
FC(F)(F)COc1cccc(Br)c1 conformer 3, 1.05 kcal/mol
F -1.5549 -0.9126 3.1729
C -1.9820 -0.2267 2.1155
F -3.2895 0.0061 2.2759
F -1.3542 0.9505 2.1183
C -1.7643 -0.9953 0.8277
O -0.4094 -1.2983 0.6320
C 0.3609 -0.4816 -0.1533
C 1.6235 -0.9872 -0.4576
C 2.4863 -0.2474 -1.2478
C 2.1082 0.9952 -1.7524
C 0.8494 1.4728 -1.4341
Br 0.3020 3.1553 -2.0956
C -0.0377 0.7611 -0.6314
H -2.1975 -0.4319 0.0027
H -2.2933 -1.9402 0.9289
H 1.9031 -1.9540 -0.0666
H 3.4649 -0.6411 -1.4813
H 2.7741 1.5750 -2.3722
H -0.9895 1.2000 -0.3817

19
FC(F)(F)COc1cccc(Br)c1 conformer 4, 1.12 kcal/mol
F 1.0022 1.4264 3.2237
C 0.9344 1.9409 1.9986
F 1.1324 3.2610 2.0943
F 1.9420 1.4279 1.2898
C -0.4144 1.6823 1.3581
O -0.6840 0.3101 1.2596
C -0.4150 -0.3458 0.0866
C 0.3111 0.1780 -0.9760
C 0.4948 -0.6003 -2.1171
C -0.0197 -1.8845 -2.2083
C -0.7309 -2.3845 -1.1232
Br -1.4437 -4.1302 -1.2130
C -0.9394 -1.6360 0.0205
H -0.4517 2.1916 0.3964
H -1.1660 2.1113 2.0170
H 0.7584 1.1576 -0.9293
H 1.0596 -0.1939 -2.9437
H 0.1281 -2.4861 -3.0915
H -1.4983 -2.0259 0.8574

### FC(F)(F)c1cccc(OCc2ccccc2)c1

1: F1-C2-C5-C6 -22°; C8-C9-O10-C11 -176°; C9-O10-C11-C12 -73°; O10-C11-C12-C13 -31° | 0.00
2: F1-C2-C5-C6 -93°; C8-C9-O10-C11 1°; C9-O10-C11-C12 -73°; O10-C11-C12-C13 -28° | 0.29
3: F1-C2-C5-C6 -20°; C8-C9-O10-C11 2°; C9-O10-C11-C12 -73°; O10-C11-C12-C13 -32° | 0.34
4: F1-C2-C5-C6 27°; C8-C9-O10-C11 -179°; C9-O10-C11-C12 179°; O10-C11-C12-C13 -86° | 0.67
5: F1-C2-C5-C6 -92°; C8-C9-O10-C11 0°; C9-O10-C11-C12 -179°; O10-C11-C12-C13 87° | 0.99